# Computed reaction enthalpies from bond strengths (isolated molecules, 298.15 K, bond dissociation enthalpies in kcal/mol, ±0.6 kcal/mol)

O=[N+]([O-])c1ccc(C2=CCCS2(=O)=O)cc1 + hydrogen ([H][H]) -> nitrobenzene (O=[N+]([O-])c1ccccc1) + O=S1(=O)C=CCC1: ΔH -3.0 kcal/mol
  broken: C-C in O=[N+]([O-])c1ccc(C2=CCCS2(=O)=O)cc1 123.3, H-H in hydrogen ([H][H]) 104.1
  formed: C-H in nitrobenzene (O=[N+]([O-])c1ccccc1) 113.4, C-H in O=S1(=O)C=CCC1 117.0

C#CCNC(=O)NCC#C + hydrogen bromide (Br) -> bromoacetylene (C#CBr) + C#CCNC(=O)NC: ΔH 14.4 kcal/mol
  broken: C-C in C#CCNC(=O)NCC#C 116.2, Br-H in hydrogen bromide (Br) 87.2
  formed: C-Br in bromoacetylene (C#CBr) 95.3, C-H in C#CCNC(=O)NC 93.7

CC(=O)Oc1cccc2ccc(C(C)=O)cc12 + hydrogen ([H][H]) -> CC(=O)c1ccc2ccccc2c1 + acetic acid (CC(=O)O): ΔH -18.1 kcal/mol
  broken: C-O in CC(=O)Oc1cccc2ccc(C(C)=O)cc12 100.2, H-H in hydrogen ([H][H]) 104.1
  formed: C-H in CC(=O)c1ccc2ccccc2c1 113.1, O-H in acetic acid (CC(=O)O) 109.3